Conformers, calculated (isolated molecules, atoms numbered as in the SMILES, hydrogens last, ±0.004 eV):

**Clc1ccc(C[SiH2]c2ccc(Cl)cc2)cc1**

| conformer | shape | ΔE (eV) |
| --- | --- | --- |
| 1 | C4-C5-C6-Si7 -96°; C5-C6-Si7-C8 54°; C6-Si7-C8-C9 101° | 0.000 |
| 2 | C4-C5-C6-Si7 85°; C5-C6-Si7-C8 57°; C6-Si7-C8-C9 94° | 0.002 |
| 3 | C4-C5-C6-Si7 89°; C5-C6-Si7-C8 -180°; C6-Si7-C8-C9 88° | 0.062 |

**Clc1ccc(C[SiH2]c2ccncc2)cc1**

| conformer | shape | ΔE (eV) |
| --- | --- | --- |
| 1 | C4-C5-C6-Si7 -96°; C5-C6-Si7-C8 53°; C6-Si7-C8-C9 -77° | 0.000 |
| 2 | C4-C5-C6-Si7 81°; C5-C6-Si7-C8 57°; C6-Si7-C8-C9 100° | 0.000 |
| 3 | C4-C5-C6-Si7 92°; C5-C6-Si7-C8 -56°; C6-Si7-C8-C9 79° | 0.000 |
| 4 | C4-C5-C6-Si7 -82°; C5-C6-Si7-C8 -53°; C6-Si7-C8-C9 -95° | 0.001 |